Relaxed molecules: calculated positions (Å); atoms in no particular order

Positions:
O1 -0.84 0.24 1.97
H2 -1.74 0.10 -3.50
H3 2.71 0.76 0.78
H4 1.78 -1.33 1.24
N5 -0.20 1.26 -0.69
C6 -0.04 -0.69 1.91
H7 0.40 -2.80 2.19
H8 -0.19 1.87 -2.66
H9 -1.32 -2.36 2.09
C10 1.62 0.75 0.81
H11 1.25 1.53 1.47
C12 -0.35 -2.05 2.46
H13 -1.75 1.98 -1.85
C14 1.12 0.97 -0.61
C15 -0.86 1.36 -1.98
H16 -0.40 -1.98 3.54
H17 -0.74 1.19 0.16
N18 1.19 -0.53 1.35
O19 1.86 0.87 -1.58
C20 -1.24 -0.01 -2.54
H21 -0.34 -0.61 -2.68
H22 -1.91 -0.53 -1.86

Bonds of each atom but hydrogen, with their lengths:
O1: C6 1.23
N5: C14 1.35, C15 1.45, H17 1.01
C6: O1 1.23, C12 1.50, N18 1.36
C10: H3 1.09, H11 1.09, C14 1.52, N18 1.45
C12: C6 1.50, H7 1.09, H9 1.08, H16 1.08
C14: N5 1.35, C10 1.52, O19 1.22
C15: N5 1.45, H8 1.08, H13 1.09, C20 1.53
N18: H4 1.00, C6 1.36, C10 1.45
O19: C14 1.22
C20: H2 1.09, C15 1.53, H21 1.09, H22 1.09

Double bonds: O1=C6, C14=O19

SMILES: CCNC(=O)CNC(C)=O

Atoms in the order of the SMILES: C20, C15, N5, C14, O19, C10, N18, C6, C12, O1

---

Positions:
C1 1.58 0.68 0.20
H2 3.33 -3.99 0.27
C3 -1.51 0.80 1.14
C4 2.57 -0.13 -0.33
H5 -2.15 2.75 -2.30
O6 -1.59 1.52 0.00
C7 -0.24 1.15 1.89
C8 0.88 0.29 1.34
C9 -2.24 -0.05 -1.67
C10 2.19 -1.75 1.42
H11 -0.41 0.93 2.94
C12 -2.98 2.35 -1.74
C13 -2.68 1.17 -0.87
C14 2.88 -1.35 0.27
O15 -2.31 -0.02 1.48
O16 3.87 -2.07 -0.32
H17 3.11 0.16 -1.22
H18 0.66 -1.24 2.82
H19 -4.39 3.72 -2.48
H20 1.34 1.61 -0.29
C21 4.19 -3.32 0.27
H22 -5.02 2.47 -1.27
H23 4.55 -3.19 1.29
H24 -3.55 0.88 -0.28
H25 4.98 -3.74 -0.35
H26 2.41 -2.68 1.91
H27 -0.02 2.20 1.75
H28 -1.91 -0.87 -1.03
F29 -3.28 -0.49 -2.42
F30 -1.24 0.28 -2.52
C31 -4.19 2.87 -1.83
C32 1.19 -0.92 1.94

Bonds of each atom but hydrogen, with their lengths:
C1: C4 1.38, C8 1.39, H20 1.08
C3: O6 1.35, C7 1.52, O15 1.19
C4: C1 1.38, C14 1.39, H17 1.08
O6: C3 1.35, C13 1.44
C7: C3 1.52, C8 1.52, H11 1.09, H27 1.08
C8: C1 1.39, C7 1.52, C32 1.39
C9: C13 1.52, H28 1.09, F29 1.36, F30 1.35
C10: C14 1.40, H26 1.07, C32 1.40
C12: H5 1.08, C13 1.50, C31 1.32
C13: O6 1.44, C9 1.52, C12 1.50, H24 1.09
C14: C4 1.39, C10 1.40, O16 1.36
O15: C3 1.19
O16: C14 1.36, C21 1.42
C21: H2 1.09, O16 1.42, H23 1.09, H25 1.09
F29: C9 1.36
F30: C9 1.35
C31: C12 1.32, H19 1.09, H22 1.08
C32: C8 1.39, C10 1.40, H18 1.08

Double bonds: C3=O15, C12=C31
Aromatic bonds: C1:C4, C1:C8, C4:C14, C8:C32, C10:C14, C10:C32

SMILES: C=C[C@H](OC(=O)Cc1ccc(OC)cc1)C(F)F

Atoms in the order of the SMILES: C31, C12, C13, O6, C3, O15, C7, C8, C32, C10, C14, O16, C21, C4, C1, C9, F30, F29